Calculated conformers (isolated molecules, atoms numbered as in the SMILES, hydrogens last, machine-learned potential, ±0.1 kcal/mol):

CN[C@@H]1SC[C@@H]2[C@@H](Cl)C[C@@](C#N)(NOC(C)=O)[C@]12Cl:

conformer  shape                                                                                                                                                  ΔE (kcal/mol)
1          C1-N2-C3-S4 -75°; C9-C10-N13-O14 -69°; C10-N13-O14-C15 -110°; N13-O14-C15-C16 178°; hydrogen bond N13-H···O17 2.02 Å; hydrogen bond N13-H···N2 2.27 Å  0.00
2          C1-N2-C3-S4 -63°; C9-C10-N13-O14 -177°; C10-N13-O14-C15 -136°; N13-O14-C15-C16 179°; hydrogen bond N13-H···O17 2.05 Å                                  0.75
3          C1-N2-C3-S4 -101°; C9-C10-N13-O14 60°; C10-N13-O14-C15 -117°; N13-O14-C15-C16 -176°                                                                    2.05
4          C1-N2-C3-S4 -31°; C9-C10-N13-O14 -68°; C10-N13-O14-C15 -114°; N13-O14-C15-C16 175°; hydrogen bond N13-H···O17 1.98 Å                                   2.38
5          C1-N2-C3-S4 -54°; C9-C10-N13-O14 -61°; C10-N13-O14-C15 -118°; N13-O14-C15-C16 178°; hydrogen bond N13-H···O17 1.99 Å; hydrogen bond N13-H···N2 2.29 Å  4.66

CN[C@@H]1SC[C@@H]2[C@H](Cl)C[C@@](C#N)(NOC(C)=O)[C@]12Cl:

conformer  shape                                                                                                                 ΔE (kcal/mol)
1          C1-N2-C3-S4 -87°; C9-C10-N13-O14 -71°; C10-N13-O14-C15 -113°; N13-O14-C15-C16 176°; hydrogen bond N13-H···O17 1.98 Å  0.00
2          C1-N2-C3-S4 -77°; C9-C10-N13-O14 -70°; C10-N13-O14-C15 -110°; N13-O14-C15-C16 177°; hydrogen bond N13-H···O17 2.02 Å  1.37
3          C1-N2-C3-S4 -82°; C9-C10-N13-O14 -68°; C10-N13-O14-C15 112°; N13-O14-C15-C16 177°                                     1.84
4          C1-N2-C3-S4 -78°; C9-C10-N13-O14 -76°; C10-N13-O14-C15 107°; N13-O14-C15-C16 174°; hydrogen bond N13-H···N2 2.29 Å    4.22
5          C1-N2-C3-S4 -88°; C9-C10-N13-O14 55°; C10-N13-O14-C15 -126°; N13-O14-C15-C16 -10°                                     5.00

CN[C@@H]1SC[C@@H]2[C@H](Cl)C[C@](C#N)(NOC(C)=O)[C@]12Cl:

conformer  shape                                                                                                                                                  ΔE (kcal/mol)
1          C1-N2-C3-S4 -75°; C9-C10-N13-O14 169°; C10-N13-O14-C15 112°; N13-O14-C15-C16 178°; hydrogen bond N13-H···O17 2.07 Å; hydrogen bond N13-H···N2 2.19 Å   0.00
2          C1-N2-C3-S4 -66°; C9-C10-N13-O14 68°; C10-N13-O14-C15 -119°; N13-O14-C15-C16 -176°; hydrogen bond N13-H···N2 2.10 Å                                    1.90
3          C1-N2-C3-S4 -75°; C9-C10-N13-O14 65°; C10-N13-O14-C15 -113°; N13-O14-C15-C16 -177°; hydrogen bond N13-H···O17 2.04 Å; hydrogen bond N13-H···N2 2.12 Å  2.13
4          C1-N2-C3-S4 -65°; C9-C10-N13-O14 68°; C10-N13-O14-C15 112°; N13-O14-C15-C16 -175°; hydrogen bond N13-H···O17 1.96 Å                                    2.40
5          C1-N2-C3-S4 -71°; C9-C10-N13-O14 65°; C10-N13-O14-C15 116°; N13-O14-C15-C16 -174°                                                                      2.87

CN[C@@H]1SC[C@@H]2C[C@@H]([C@@H](C)[C@@]34CCCO[C@H]3NC4)C[C@]21C#N:

conformer  shape                                                                                                                    ΔE (kcal/mol)
1          C1-N2-C3-S4 -178°; C7-C8-C9-C10 64°; C8-C9-C11-C12 65°; C9 on C11 axial; C18 on C11 equatorial; N17 on C16 equatorial    0.00
2          C1-N2-C3-S4 49°; C7-C8-C9-C10 65°; C8-C9-C11-C12 65°; C9 on C11 axial; C18 on C11 equatorial; N17 on C16 equatorial      1.56
3          C1-N2-C3-S4 -68°; C7-C8-C9-C10 65°; C8-C9-C11-C12 67°; C9 on C11 axial; C18 on C11 equatorial; N17 on C16 equatorial     3.14
4          C1-N2-C3-S4 -178°; C7-C8-C9-C10 65°; C8-C9-C11-C12 -170°; C9 on C11 axial; C18 on C11 equatorial; N17 on C16 equatorial  4.05

CN[C@@H]1SCCC[C@@H]1OC[C@@H]1CCCC[C@@H]1CN:

conformer  shape                                                                                                                             ΔE (kcal/mol)
1          C1-N2-C3-S4 -59°; C7-C8-O9-C10 68°; C8-O9-C10-C11 179°; O9-C10-C11-C12 174°; C15-C16-C17-N18 71°                                  0.00
2          C1-N2-C3-S4 -75°; C7-C8-O9-C10 81°; C8-O9-C10-C11 176°; O9-C10-C11-C12 -69°; C15-C16-C17-N18 60°; hydrogen bond N2-H···O9 2.12 Å  0.86
3          C1-N2-C3-S4 -74°; C7-C8-O9-C10 92°; C8-O9-C10-C11 83°; O9-C10-C11-C12 178°; C15-C16-C17-N18 174°; hydrogen bond N2-H···O9 2.26 Å  0.93
4          C1-N2-C3-S4 -75°; C7-C8-O9-C10 80°; C8-O9-C10-C11 179°; O9-C10-C11-C12 69°; C15-C16-C17-N18 65°; hydrogen bond N2-H···O9 2.12 Å   1.02
5          C1-N2-C3-S4 46°; C7-C8-O9-C10 66°; C8-O9-C10-C11 162°; O9-C10-C11-C12 48°; C15-C16-C17-N18 62°                                    1.80

CN[C@@H]1SCCC[C@@H]1OC[C@H]1CCCC[C@@H]1CN:

conformer  shape                                                                                                                                                                                 ΔE (kcal/mol)
1          C1-N2-C3-S4 -65°; C7-C8-O9-C10 81°; C8-O9-C10-C11 177°; O9-C10-C11-C12 -68°; C15-C16-C17-N18 -66°; N2 on C3 axial; O9 on C8 equatorial; C10 on C11 equatorial; C17 on C16 equatorial  0.00
2          C1-N2-C3-S4 -66°; C7-C8-O9-C10 84°; C8-O9-C10-C11 -178°; O9-C10-C11-C12 55°; C15-C16-C17-N18 60°; N2 on C3 axial; O9 on C8 equatorial; C10 on C11 equatorial; C17 on C16 equatorial   1.25
3          C1-N2-C3-S4 -66°; C7-C8-O9-C10 -64°; C8-O9-C10-C11 156°; O9-C10-C11-C12 53°; C15-C16-C17-N18 149°; N2 on C3 axial; O9 on C8 equatorial; C10 on C11 equatorial; C17 on C16 equatorial  2.89
4          C1-N2-C3-S4 74°; C7-C8-O9-C10 87°; C8-O9-C10-C11 179°; O9-C10-C11-C12 160°; C15-C16-C17-N18 -69°; hydrogen bond N18-H···O9 2.28 Å                                                     4.59
5          C1-N2-C3-S4 -65°; C7-C8-O9-C10 106°; C8-O9-C10-C11 -82°; O9-C10-C11-C12 96°; C15-C16-C17-N18 62°; N2 on C3 axial; O9 on C8 equatorial; C10 on C11 equatorial; C17 on C16 equatorial   4.71